Conformers (computed, gas phase, atoms numbered as in the SMILES, hydrogens last, ±0.004 eV):

**CCN1c2ccc(C(=O)OC)cc2[C@H](/C=N\O)[C@H]1C(N)=O**

conformer,shape,energy above the lowest (eV)
1,C1-C2-N3-C4 63°; C6-C7-C8-O9 -180°; C7-C8-O10-C11 180°; C13-C14-C15-N16 85°; C15-N16-O17-H35 178°,0.000
2,C1-C2-N3-C4 -93°; C6-C7-C8-O9 -180°; C7-C8-O10-C11 180°; C13-C14-C15-N16 135°; C15-N16-O17-H35 -177°; hydrogen bond N20-H···O17 2.01 Å,0.034
3,C1-C2-N3-C4 66°; C6-C7-C8-O9 -1°; C7-C8-O10-C11 -180°; C13-C14-C15-N16 135°; C15-N16-O17-H35 -178°; hydrogen bond N20-H···O17 2.02 Å,0.051
4,C1-C2-N3-C4 -164°; C6-C7-C8-O9 1°; C7-C8-O10-C11 180°; C13-C14-C15-N16 -58°; C15-N16-O17-H35 178°,0.057

**CCN1c2ccc(C(=O)OC)cc2[C@H](/C=N\O)[C@@H]1C(N)=O**

conformer,shape,energy above the lowest (eV)
1,C1-C2-N3-C4 -87°; C6-C7-C8-O9 -179°; C7-C8-O10-C11 180°; C13-C14-C15-N16 170°; C15-N16-O17-H35 -171°; hydrogen bond N20-H···O17 2.26 Å,0.000
2,C1-C2-N3-C4 92°; C6-C7-C8-O9 -179°; C7-C8-O10-C11 -180°; C13-C14-C15-N16 138°; C15-N16-O17-H35 -176°; hydrogen bond N20-H···O17 2.15 Å,0.005
3,C1-C2-N3-C4 -68°; C6-C7-C8-O9 0°; C7-C8-O10-C11 180°; C13-C14-C15-N16 138°; C15-N16-O17-H35 -176°; hydrogen bond N20-H···O17 2.18 Å,0.020
4,C1-C2-N3-C4 -63°; C6-C7-C8-O9 -180°; C7-C8-O10-C11 -180°; C13-C14-C15-N16 134°; C15-N16-O17-H35 179°,0.029
5,C1-C2-N3-C4 -64°; C6-C7-C8-O9 179°; C7-C8-O10-C11 -180°; C13-C14-C15-N16 -44°; C15-N16-O17-H35 173°,0.050

**CCN/C(=C/SC)c1nnncc1Cl**

conformer,shape,energy above the lowest (eV)
1,C1-C2-N3-C4 175°; C2-N3-C4-C5 10°; C4-C5-S6-C7 -130°; N3-C4-C8-N9 56°,0.000
2,C1-C2-N3-C4 -175°; C2-N3-C4-C5 -11°; C4-C5-S6-C7 -96°; N3-C4-C8-N9 -66°,0.019
3,C1-C2-N3-C4 -70°; C2-N3-C4-C5 -15°; C4-C5-S6-C7 -111°; N3-C4-C8-N9 -63°,0.051
4,C1-C2-N3-C4 84°; C2-N3-C4-C5 -9°; C4-C5-S6-C7 -89°; N3-C4-C8-N9 -68°,0.061
5,C1-C2-N3-C4 66°; C2-N3-C4-C5 -139°; C4-C5-S6-C7 -98°; N3-C4-C8-N9 -102°,0.111